# Tautomers (calculated, gas phase, 298.15 K, ±0.4 to 0.9 kcal/mol)

| tautomer A | tautomer B | ΔH (A to B) (kcal/mol) | ΔG (A to B) (kcal/mol) |
| --- | --- | --- | --- |
| C=C(O)CCSCB(O)O | CC(=O)CCSCB(O)O | -13.3 | -13.7 |
| CC(O)=CCSCB(O)O | CC(=O)CCSCB(O)O | -11.6 | -11.2 |
| C=C(O)Nc1cccc2ccc(CC)cc12 | CCc1ccc2cccc(NC(C)=O)c2c1 | -23.5 | -24.2 |
| CCc1ccc2cccc(N=C(C)O)c2c1 | CCc1ccc2cccc(NC(C)=O)c2c1 | -8.1 | -8.5 |
| CS(=O)(=O)c1cccc(C(=N)O)c1 | CS(=O)(=O)c1cccc(C(N)=O)c1 | -11.9 | -12.2 |
| C#Cc1cccnc1C(=N)O | C#Cc1cccnc1C(N)=O | -11.9 | -12.4 |
| C=C(O)CC(OC(=C)O)C(C)(C)C | CC(=O)CC(OC(C)=O)C(C)(C)C | -39.1 | -40.3 |
| C=C(O)OC(C=C(C)O)C(C)(C)C | CC(=O)CC(OC(C)=O)C(C)(C)C | -34.9 | -36.3 |
| C=C(O)CC(OC(C)=O)C(C)(C)C | CC(=O)CC(OC(C)=O)C(C)(C)C | -10.1 | -11.3 |
| C=C(O)OC(CC(C)=O)C(C)(C)C | CC(=O)CC(OC(C)=O)C(C)(C)C | -24.8 | -26.0 |
| COC(O)C(O)C(C)=O | COC(=O)C(O)C(C)O | -12.4 | -12.5 |
| COC(O)C(=O)C(C)O | COC(=O)C(O)C(C)O | -16.5 | -16.6 |
| COC(O)=C(O)C(C)O | COC(=O)C(O)C(C)O | -28.0 | -27.7 |
| COC(O)C(O)=C(C)O | COC(=O)C(O)C(C)O | -22.5 | -22.1 |
| CC(C)C1CC1(OCC(C)(C)C#N)C(O)=Nc1ccoc1 | CC(C)C1CC1(OCC(C)(C)C#N)C(=O)Nc1ccoc1 | -20.6 | -20.2 |
| C=C(O)NC1C=C(O)N(CC)CC1 | CCN1CCC(NC(C)=O)CC1=O | -48.4 | -48.7 |
| CCN1CCC(N=C(C)O)C=C1O | CCN1CCC(NC(C)=O)CC1=O | -38.1 | -38.4 |
| CCN1CCC(NC(C)=O)C=C1O | CCN1CCC(NC(C)=O)CC1=O | -21.9 | -22.0 |
| CCN1CCC(N=C(C)O)CC1=O | CCN1CCC(NC(C)=O)CC1=O | -12.7 | -12.9 |
| C=CCOC(C=C)C=C(O)O | C=CCOC(C=C)CC(=O)O | -21.7 | -22.4 |
| O=CC1C=C(O)N(Br)CC1 | O=CC1CCN(Br)C(=O)C1 | -18.3 | -18.7 |
| O=C1CC(=CO)CCN1Br | O=CC1CCN(Br)C(=O)C1 | -6.9 | -6.9 |
| OC=C1C=C(O)N(Br)CC1 | O=CC1CCN(Br)C(=O)C1 | -21.5 | -22.0 |
| N=C(O)c1cccc2ccc3ccccc3c12 | NC(=O)c1cccc2ccc3ccccc3c12 | -12.3 | -12.5 |